Distorted molecules, computed positions (Å), displacements from the relaxed shape (Å), forces (meV/Å, ±9) and work on the way back, half of force times distance (meV). Atoms in the order of the SMILES, hydrogens last

**O=C[C@@H](/C=C/OC(F)(F)F)CCO**

atom x y z dx dy dz Fx Fy Fz work
O1 2.144 0.764 0.591 -0.012 -0.008 0.000 1622 2972 1181 22
C2 1.682 -0.216 0.154 0.037 0.020 -0.010 -2374 -2227 -1099 61
C3 0.444 -0.261 -0.737 0.005 0.007 0.008 889 -143 -362 0
C4 -0.727 -0.820 0.019 0.005 0.029 0.016 1358 332 -781 -2
C5 -0.837 -0.735 1.310 0.036 0.020 -0.009 -1479 -489 2125 41
O6 -1.990 -1.265 1.952 0.019 0.013 0.033 139 147 -1735 26
C7 -2.049 -1.215 3.277 -0.016 0.006 0.013 393 272 -191 4
F8 -1.969 0.047 3.721 -0.004 0.015 0.004 -269 -207 255 1
F9 -3.182 -1.770 3.661 -0.017 -0.012 -0.011 181 277 142 4
F10 -1.028 -1.876 3.806 -0.010 0.012 -0.009 222 -246 642 5
C11 0.139 1.090 -1.333 0.031 -0.007 0.011 -1483 520 -938 30
C12 1.176 1.597 -2.331 0.027 0.025 0.004 -1157 -742 -573 26
O13 1.199 0.623 -3.395 -0.030 0.022 -0.020 -455 -71 933 3
H14 2.034 -1.193 0.449 -0.004 0.034 -0.002 504 -831 146 15
H15 0.720 -0.924 -1.571 0.034 0.034 -0.015 -283 -105 254 9
H16 -1.469 -1.306 -0.529 0.041 0.029 0.041 -1169 -663 -808 50
H17 -0.170 -0.286 1.999 -0.002 -0.009 0.013 679 411 306 1
H18 -0.877 1.013 -1.851 -0.021 -0.020 -0.001 1309 206 519 16
H19 0.024 1.815 -0.537 0.008 -0.014 0.004 -14 208 195 1
H20 0.862 2.553 -2.766 0.012 0.010 -0.028 129 -10 385 5
H21 2.135 1.673 -1.855 0.020 -0.015 -0.015 532 166 142 -3
H22 1.862 0.888 -4.006 -0.032 0.007 -0.003 726 223 -736 10

Sum of the work: 323 meV. Energy above the relaxed shape: 321 meV

**C[C@@H]1C(=O)N[C@H]1OC(F)(F)F**

atom x y z dx dy dz Fx Fy Fz work
C1 -1.049 0.787 -1.822 -0.119 0.047 0.173 20868 -14328 -7047 2188
C2 -0.143 -0.342 -1.046 0.169 -0.032 0.052 -18830 7018 8355 1486
C3 -1.094 -1.248 -0.368 0.212 0.010 0.038 -8898 -2791 -146 960
O4 -2.238 -1.890 -0.802 -0.069 0.120 -0.043 6997 2747 2078 121
N5 -0.987 -0.590 0.891 -0.119 0.262 0.055 879 -2607 -3111 479
C6 0.176 0.247 0.156 0.098 0.139 -0.176 5831 -8964 2565 563
O7 1.438 -0.119 0.586 -0.007 0.087 -0.021 3038 1104 975 -27
C8 2.036 0.382 1.768 0.128 0.119 -0.007 -12591 3224 -528 612
F9 1.130 -0.095 2.834 -0.016 0.025 0.023 715 1516 -1355 2
F10 1.965 1.796 1.859 0.019 0.198 0.049 850 -3138 -390 312
F11 3.025 -0.156 2.046 -0.104 0.039 0.087 8721 -2703 805 471
H12 -1.557 1.357 -1.578 0.164 0.078 -0.104 -15032 15895 8814 1071
H13 -1.278 0.388 -2.677 0.092 0.122 0.193 -2571 -2871 -4342 712
H14 -0.148 1.369 -2.403 0.036 -0.089 -0.075 -1586 -465 1836 77
H15 0.462 -0.540 -1.553 -0.041 0.305 0.030 15756 -5808 -13284 1408
H16 -1.106 -0.985 1.807 0.075 0.072 0.036 150 1 223 -10
H17 -0.258 0.880 0.588 -0.145 -0.262 -0.022 -4296 12170 4550 1333

Sum of the work: 11760 meV. Energy above the relaxed shape: 11731 meV

**CO/C=C\C=N\[Si](C)(C)C**

atom x y z dx dy dz Fx Fy Fz work
C1 -1.870 4.202 -0.697 0.085 -0.057 -0.079 -3842 830 2575 289
O2 -1.285 3.008 -0.251 0.014 -0.015 0.125 -2222 -501 -1293 93
C3 0.021 3.009 -0.076 0.000 -0.128 0.038 -11184 21377 -2179 1410
C4 0.728 2.158 0.082 -0.083 0.084 -0.017 14903 -19802 2841 1474
C5 0.365 0.641 0.020 0.026 -0.058 -0.038 -7672 6876 -948 281
N6 1.078 -0.265 0.196 -0.043 0.024 -0.067 6036 -7551 1085 257
Si7 0.673 -2.050 0.154 0.066 -0.095 -0.061 -3105 3492 2498 345
C8 -1.256 -2.087 -0.113 -0.045 0.049 0.069 4081 -27 -6542 318
C9 0.842 -2.678 1.933 -0.118 0.006 0.041 4586 -1766 -1147 299
C10 1.661 -2.796 -1.109 0.033 0.004 -0.016 -2532 -1527 -1282 35
H11 -3.008 4.003 -0.929 -0.007 -0.025 -0.148 2230 64 767 65
H12 -1.838 4.987 0.129 0.019 0.064 -0.113 -162 -1061 -579 3
H13 -1.579 4.775 -1.519 -0.033 0.031 -0.014 1666 -165 -1867 17
H14 0.386 4.193 0.029 -0.024 0.044 0.110 -505 -2852 -344 76
H15 1.809 2.209 0.257 -0.047 -0.032 -0.053 -538 548 6 -4
H16 -0.783 0.456 -0.110 -0.054 -0.120 0.053 1349 665 -119 79
H17 -1.472 -1.688 -1.239 -0.015 0.029 -0.079 223 53 2829 113
H18 -1.774 -1.713 0.636 0.065 -0.071 0.074 -2476 2301 3136 46
H19 -1.589 -3.041 -0.309 -0.098 0.150 -0.112 -613 -2670 127 177
H20 2.077 -2.527 2.193 0.066 0.035 0.040 -3205 -645 -597 129
H21 0.362 -2.220 2.759 -0.001 -0.022 0.096 -825 432 343 -12
H22 0.662 -3.818 1.877 -0.065 -0.067 -0.033 260 1698 475 73
H23 1.298 -3.844 -1.125 -0.098 0.022 0.015 663 313 -302 31
H24 2.646 -2.707 -0.898 -0.045 -0.013 -0.019 3121 -125 676 76
H25 1.491 -2.344 -2.078 0.052 0.026 -0.001 -233 44 -155 5

Sum of the work: 5675 meV. Energy above the relaxed shape: 5304 meV

**O=C(CCc1ccccc1)/N=C/C1CCC1**

atom x y z dx dy dz Fx Fy Fz work
O1 -0.424 1.250 2.941 0.102 0.060 -0.041 25 -1369 414 48
C2 -0.699 0.124 2.494 0.137 -0.048 0.087 -1872 4601 -519 261
C3 -2.187 -0.145 2.225 0.088 0.060 0.094 -682 -2674 -4095 303
C4 -3.017 0.924 1.306 -0.095 0.055 0.059 6728 -1412 -1935 415
C5 -2.195 1.105 -0.118 -0.040 0.044 -0.083 -2403 -4562 2719 165
C6 -1.380 2.166 -0.258 -0.028 -0.019 -0.037 -2932 2562 6757 108
C7 -0.644 2.281 -1.267 -0.054 -0.052 0.111 7497 4567 -9850 868
C8 -0.591 1.376 -2.356 0.029 0.024 0.006 -3136 1805 8367 -1
C9 -1.374 0.359 -2.132 0.045 0.134 0.054 -2274 -8494 -4136 732
C10 -2.137 -0.009 -1.066 0.042 -0.092 -0.034 -1255 4222 4045 289
N11 0.232 -0.651 1.970 0.126 0.124 -0.005 -6955 -4750 9867 757
C12 0.957 -0.587 1.099 0.078 -0.122 0.085 3515 8411 -9450 778
C13 1.861 -1.348 0.444 -0.060 0.035 -0.054 5317 -5758 740 280
C14 1.812 -1.725 -1.088 -0.098 -0.035 -0.065 3573 3801 2843 334
C15 3.447 -1.495 -0.958 -0.005 0.125 0.048 192 -4401 -2655 339
C16 3.408 -0.818 0.362 0.061 -0.014 0.062 -5952 3512 -4947 359
H17 -2.785 -0.284 3.063 0.015 -0.013 -0.022 -553 -52 2017 26
H18 -2.333 -1.178 1.640 -0.019 0.002 -0.007 658 1928 1216 9
H19 -3.916 0.560 1.032 0.035 -0.018 -0.001 -3157 -1023 -85 46
H20 -2.918 1.796 1.844 0.031 -0.011 0.045 -634 2187 857 3
H21 -1.363 2.968 0.531 -0.048 0.027 -0.021 -193 -962 -819 0
H22 0.009 3.301 -1.680 -0.015 0.089 -0.172 -1778 -2514 2280 295
H23 -0.126 1.527 -3.147 -0.096 0.062 0.114 4196 1350 -6831 549
H24 -1.467 -0.508 -2.926 -0.017 0.033 0.022 614 1810 889 -34
H25 -2.812 -0.839 -0.818 -0.014 -0.043 0.083 709 65 -999 48
H26 0.909 0.487 0.556 0.117 -0.018 0.046 117 -1309 288 -25
H27 1.951 -2.313 1.025 0.014 -0.017 -0.065 -64 462 -640 -16
H28 1.486 -0.818 -1.568 0.007 0.036 0.009 -779 -205 -776 10
H29 1.351 -2.639 -1.262 -0.081 -0.025 0.077 -600 -1348 -822 -10
H30 3.943 -2.504 -0.811 0.054 0.096 0.012 -614 807 -377 -20
H31 3.909 -1.102 -1.899 -0.041 0.058 -0.044 -243 233 1129 13
H32 3.296 0.258 -0.007 -0.003 -0.007 -0.101 252 -739 1397 68
H33 4.155 -0.919 1.003 0.085 0.066 -0.087 2683 -750 3113 46

Sum of the work: 7043 meV. Energy above the relaxed shape: 7143 meV